Calculated positions (Å) and forces (eV/Å, ±0.009), one bond to hydrogen stretched or pressed. Atoms in the order of the SMILES, hydrogens last

| molecule | bond | relaxed length (Å) | length (Å) | force on H, away from its neighbour (eV/Å) | energy above the relaxed shape (eV) |
| --- | --- | --- | --- | --- | --- |
| O=C(O)CCOCOCOC(F)(F)F | C9–H22 | 1.086 | 1.195 | -2.680 | 0.161 |
| C=C(C)[C@H](F)Cc1cccs1 | C1–H12 | 1.080 | 1.189 | -2.778 | 0.166 |
| CC(=O)N/C=C\C=C\CC#N | C1–H12 | 1.088 | 0.957 | 6.429 | 0.369 |
| CS(=O)(=O)N(CCO)C(=O)O | O8–H19 | 0.964 | 1.252 | -5.531 | 1.112 |
| COc1ccc([C@H](Br)CN)cc1 | N10–H22 | 1.011 | 0.931 | 4.614 | 0.171 |
| CC[C@H]1C[C@H]1c1ccc([N+](=O)[O-])cc1 | C1–H15 | 1.089 | 1.415 | -4.486 | 0.992 |

O=C(O)CCOCOCOC(F)(F)F:

23
positions, forces
O -0.558 -2.176 3.513 -0.003 0.018 0.008
C -0.693 -0.990 3.667 0.010 -0.015 -0.007
O -0.718 -0.409 4.882 0.003 -0.031 0.023
C -0.853 0.018 2.567 -0.007 0.000 -0.001
C -0.760 -0.626 1.206 -0.006 -0.016 -0.023
O -0.948 0.407 0.247 -0.017 -0.009 0.005
C -0.938 -0.060 -1.062 -0.019 0.031 -0.003
O 0.346 -0.484 -1.478 0.083 0.149 0.052
C 1.252 0.555 -1.600 -0.102 1.458 1.864
O 0.961 1.399 -2.720 -0.016 0.006 0.094
C 1.416 0.981 -3.914 -0.010 0.009 0.010
F 0.905 -0.191 -4.287 0.006 -0.001 -0.008
F 2.747 0.843 -3.926 0.009 -0.007 0.002
F 1.086 1.887 -4.817 0.001 -0.011 0.014
H -0.613 -1.122 5.526 -0.007 0.029 -0.023
H -1.815 0.516 2.691 0.001 -0.001 0.004
H -0.090 0.787 2.684 0.004 0.003 0.003
H 0.209 -1.107 1.069 0.004 0.004 0.000
H -1.531 -1.391 1.084 0.002 0.005 0.008
H -1.286 0.761 -1.686 0.001 -0.005 0.006
H -1.572 -0.938 -1.180 -0.010 -0.015 0.003
H 1.209 1.296 -0.663 0.101 -1.662 -2.100
H 2.238 0.112 -1.714 -0.026 0.063 0.069

C=C(C)[C@H](F)Cc1cccs1:

22
positions, forces
C -2.202 0.615 -0.404 -0.697 -2.110 -1.210
C -1.449 0.541 0.694 -0.040 -0.146 -0.071
C -1.004 1.744 1.468 -0.018 0.024 -0.049
C -0.985 -0.798 1.187 0.008 -0.024 -0.015
F -1.368 -0.953 2.522 -0.002 0.002 0.011
C 0.527 -0.992 1.136 0.002 0.026 0.019
C 1.072 -0.862 -0.248 0.017 0.015 -0.031
C 1.840 0.146 -0.760 -0.020 -0.040 -0.014
C 2.136 -0.021 -2.142 -0.001 0.003 0.009
C 1.580 -1.154 -2.659 -0.008 -0.014 0.010
S 0.704 -2.021 -1.468 0.005 0.003 -0.002
H -2.535 -0.364 -0.990 0.779 2.292 1.363
H -2.522 1.569 -0.800 -0.040 -0.058 -0.068
H -1.277 1.648 2.517 -0.005 -0.004 0.012
H 0.080 1.862 1.421 -0.004 0.002 -0.002
H -1.460 2.647 1.067 0.012 -0.008 0.013
H -1.481 -1.589 0.621 0.000 0.022 0.009
H 1.001 -0.246 1.774 0.000 -0.005 -0.002
H 0.752 -1.971 1.560 -0.001 -0.011 0.007
H 2.183 0.978 -0.164 0.007 0.020 0.015
H 2.733 0.665 -2.722 0.008 0.010 -0.005
H 1.645 -1.531 -3.665 -0.001 0.003 0.004

CC(=O)N/C=C\C=C\CC#N:

21
positions, forces
C -1.774 3.187 -0.999 -1.380 0.273 -5.942
C -1.007 2.191 -1.829 -0.091 0.104 -0.135
O -0.881 2.294 -3.031 0.035 -0.044 -0.014
N -0.478 1.134 -1.124 -0.010 0.005 0.080
C 0.220 0.108 -1.744 0.025 -0.038 -0.002
C 0.753 -0.956 -1.119 -0.014 0.017 0.009
C 0.683 -1.208 0.306 0.012 -0.005 -0.053
C 1.230 -2.275 0.900 -0.003 -0.004 0.033
C 1.167 -2.561 2.376 0.013 0.014 -0.004
C 0.433 -1.537 3.118 0.020 -0.031 -0.029
N -0.154 -0.704 3.662 -0.022 0.028 0.027
H -1.557 3.142 -0.068 1.471 -0.330 6.250
H -1.567 4.184 -1.376 -0.033 -0.002 -0.101
H -2.838 2.992 -1.121 -0.010 0.012 -0.104
H -0.613 1.113 -0.129 0.004 -0.007 -0.024
H 0.300 0.241 -2.812 -0.002 0.010 0.001
H 1.273 -1.678 -1.732 0.004 -0.004 -0.007
H 0.156 -0.497 0.933 -0.015 0.022 0.016
H 1.765 -3.008 0.309 0.004 -0.009 -0.001
H 0.688 -3.525 2.558 -0.007 -0.009 0.004
H 2.172 -2.630 2.796 -0.001 -0.003 -0.007

CS(=O)(=O)N(CCO)C(=O)O:

20
positions, forces
C 1.288 0.333 -1.608 0.007 0.041 0.011
S 1.479 0.627 0.116 0.021 -0.015 -0.063
O 2.697 -0.013 0.526 0.006 -0.018 0.015
O 1.260 2.003 0.391 0.004 0.006 0.016
N 0.235 -0.202 0.832 -0.061 -0.123 0.016
C -1.017 0.522 1.113 -0.041 0.083 -0.055
C -1.836 0.824 -0.133 -0.078 -0.353 0.195
O -1.915 -0.273 -1.018 -0.786 -4.466 2.629
C 0.159 -1.611 0.820 0.269 0.293 -0.083
O -0.896 -2.178 0.934 -0.216 -0.215 0.004
O 1.303 -2.265 0.688 -0.109 -0.023 0.033
H 0.306 0.674 -1.921 -0.008 -0.011 0.003
H 1.397 -0.732 -1.788 -0.003 -0.022 -0.007
H 2.082 0.889 -2.101 -0.009 -0.006 0.007
H -1.573 -0.121 1.788 -0.015 0.007 0.000
H -0.765 1.444 1.628 0.027 0.008 0.041
H -1.382 1.642 -0.693 0.040 0.029 -0.080
H -2.827 1.158 0.187 -0.018 0.033 0.042
H -2.094 -1.311 -0.341 0.958 4.728 -2.728
H 2.058 -1.650 0.737 0.010 0.027 0.004

COc1ccc([C@H](Br)CN)cc1:

24
positions, forces
C 3.434 0.645 2.229 -0.013 -0.006 0.016
O 3.149 0.100 0.955 -0.017 -0.002 -0.008
C 1.841 -0.090 0.645 0.014 0.011 0.031
C 1.593 -0.641 -0.616 -0.013 -0.009 -0.013
C 0.297 -0.873 -1.029 0.005 -0.004 -0.019
C -0.788 -0.561 -0.200 0.018 -0.003 0.007
C -2.197 -0.760 -0.656 0.000 0.007 -0.024
Br -2.574 -2.678 -0.913 0.000 0.000 0.004
C -2.538 -0.041 -1.961 0.045 -0.001 -0.084
N -2.386 1.402 -1.889 2.875 -1.798 -2.897
C -0.526 -0.020 1.050 -0.028 0.011 0.013
C 0.778 0.221 1.484 0.022 -0.004 -0.006
H 3.076 -0.008 3.026 0.003 0.010 -0.013
H 4.514 0.725 2.283 0.000 0.003 0.007
H 2.989 1.635 2.343 0.009 -0.006 -0.005
H 2.436 -0.884 -1.248 -0.001 0.000 -0.003
H 0.121 -1.320 -1.999 -0.001 0.006 0.013
H -2.889 -0.460 0.127 -0.012 0.000 0.020
H -1.899 -0.423 -2.757 -0.016 -0.014 0.006
H -3.565 -0.275 -2.237 -0.004 0.001 0.003
H -1.444 1.646 -1.610 0.024 -0.030 -0.097
H -2.962 1.765 -1.254 -2.927 1.832 3.063
H -1.351 0.222 1.709 0.012 -0.005 -0.009
H 0.942 0.642 2.464 0.000 -0.002 -0.005

CC[C@H]1C[C@H]1c1ccc([N+](=O)[O-])cc1:

27
positions, forces
C 0.056 -1.899 2.037 1.894 -2.996 -0.430
C 0.990 -0.700 2.119 0.269 -0.254 -0.063
C 0.244 0.586 2.350 -0.112 -0.059 0.032
C 0.815 1.894 1.899 0.016 -0.015 -0.043
C -0.391 1.338 1.190 -0.025 0.043 0.011
C -0.357 0.804 -0.193 0.028 0.011 0.002
C 0.800 0.764 -0.974 0.005 -0.004 -0.002
C 0.783 0.230 -2.256 0.006 0.001 0.002
C -0.411 -0.258 -2.757 -0.018 0.007 0.028
N -0.438 -0.823 -4.108 0.012 -0.011 -0.027
O -1.507 -1.244 -4.527 -0.017 0.000 0.004
O 0.611 -0.842 -4.737 0.005 0.007 0.011
C -1.586 -0.223 -2.019 -0.006 -0.022 -0.035
C -1.546 0.309 -0.741 -0.010 0.002 0.000
H 0.778 -3.104 1.864 -2.319 3.800 0.551
H -0.630 -1.794 1.197 0.137 -0.254 -0.077
H -0.539 -1.992 2.947 0.162 -0.260 -0.012
H 1.710 -0.839 2.929 -0.015 0.006 -0.004
H 1.574 -0.626 1.199 -0.020 0.000 0.026
H -0.340 0.608 3.262 0.003 0.008 0.004
H 1.765 1.857 1.385 -0.010 0.001 0.007
H 0.670 2.771 2.510 -0.001 -0.008 0.014
H -1.330 1.817 1.435 0.015 -0.010 -0.007
H 1.728 1.162 -0.589 -0.013 -0.005 -0.006
H 1.671 0.194 -2.867 0.004 0.003 0.004
H -2.498 -0.609 -2.447 0.012 0.007 0.007
H -2.452 0.342 -0.151 -0.003 -0.001 0.004